Conformers, calculated (isolated molecules, atoms numbered as in the SMILES, hydrogens last, from a machine-learned potential, ±0.004 eV)

**ON[C@@H]1CC[C@@H]2C[C@]2(OC[C@@H]2CCSC2)C1**

conformer: shape | ΔE (eV)
1: H17-O1-N2-C3 -125°; O1-N2-C3-C4 -168°; C7-C8-O9-C10 143°; C8-O9-C10-C11 178°; O9-C10-C11-C12 -64° | 0.000
2: H17-O1-N2-C3 -126°; O1-N2-C3-C4 -167°; C7-C8-O9-C10 -76°; C8-O9-C10-C11 179°; O9-C10-C11-C12 59° | 0.019
3: H17-O1-N2-C3 -126°; O1-N2-C3-C4 -168°; C7-C8-O9-C10 -78°; C8-O9-C10-C11 171°; O9-C10-C11-C12 55° | 0.020
4: H17-O1-N2-C3 -124°; O1-N2-C3-C4 -56°; C7-C8-O9-C10 143°; C8-O9-C10-C11 -177°; O9-C10-C11-C12 58° | 0.036
5: H17-O1-N2-C3 125°; O1-N2-C3-C4 -72°; C7-C8-O9-C10 -78°; C8-O9-C10-C11 168°; O9-C10-C11-C12 -63° | 0.046

**CC(=O)N(C)CC(=O)O**

1: C1-C2-N4-C5 -10°; C2-N4-C6-C7 81°; N4-C6-C7-O8 114°; C6-C7-O9-H18 1°; hydrogen bond O9-H···O3 1.76 Å | 0.000
2: C1-C2-N4-C5 -17°; C2-N4-C6-C7 78°; N4-C6-C7-O8 6°; C6-C7-O9-H18 180° | 0.017
3: C1-C2-N4-C5 -14°; C2-N4-C6-C7 80°; N4-C6-C7-O8 180°; C6-C7-O9-H18 -178° | 0.080
4: C1-C2-N4-C5 174°; C2-N4-C6-C7 85°; N4-C6-C7-O8 166°; C6-C7-O9-H18 -179° | 0.112

**NCC/C=C/O**

1: H7-N1-C2-C3 59°; N1-C2-C3-C4 -66°; C2-C3-C4-C5 112°; C4-C5-O6-H15 0° | 0.000
2: H7-N1-C2-C3 -64°; N1-C2-C3-C4 -63°; C2-C3-C4-C5 113°; C4-C5-O6-H15 0° | 0.006
3: H7-N1-C2-C3 174°; N1-C2-C3-C4 -63°; C2-C3-C4-C5 -123°; C4-C5-O6-H15 0° | 0.031
4: H7-N1-C2-C3 -58°; N1-C2-C3-C4 178°; C2-C3-C4-C5 117°; C4-C5-O6-H15 0° | 0.034
5: H7-N1-C2-C3 -178°; N1-C2-C3-C4 -178°; C2-C3-C4-C5 -116°; C4-C5-O6-H15 -1° | 0.037

**NCC/C=C\O**

1: H7-N1-C2-C3 175°; N1-C2-C3-C4 -76°; C2-C3-C4-C5 44°; C4-C5-O6-H15 -3°; hydrogen bond O6-H···N1 1.76 Å | 0.000
2: H7-N1-C2-C3 85°; N1-C2-C3-C4 -57°; C2-C3-C4-C5 81°; C4-C5-O6-H15 -24°; hydrogen bond O6-H···N1 1.97 Å | 0.028
3: H7-N1-C2-C3 -66°; N1-C2-C3-C4 -63°; C2-C3-C4-C5 101°; C4-C5-O6-H15 0° | 0.200
4: H7-N1-C2-C3 -59°; N1-C2-C3-C4 -62°; C2-C3-C4-C5 103°; C4-C5-O6-H15 175° | 0.223
5: H7-N1-C2-C3 64°; N1-C2-C3-C4 -179°; C2-C3-C4-C5 -107°; C4-C5-O6-H15 0° | 0.227

**CCC(=O)/C=C/[C@@H](O)[S@](C)=O**

1: C1-C2-C3-O4 -1°; C2-C3-C5-C6 -174°; C5-C6-C7-O8 -1°; C6-C7-O8-H20 160°; C6-C7-S9-C10 -52°; hydrogen bond O8-H···O11 1.99 Å | 0.000
2: C1-C2-C3-O4 -1°; C2-C3-C5-C6 172°; C5-C6-C7-O8 150°; C6-C7-O8-H20 157°; C6-C7-S9-C10 -50°; hydrogen bond O8-H···O11 2.00 Å | 0.039
3: C1-C2-C3-O4 1°; C2-C3-C5-C6 -2°; C5-C6-C7-O8 -4°; C6-C7-O8-H20 161°; C6-C7-S9-C10 -54°; hydrogen bond O8-H···O11 2.01 Å | 0.044
4: C1-C2-C3-O4 105°; C2-C3-C5-C6 -179°; C5-C6-C7-O8 -2°; C6-C7-O8-H20 159°; C6-C7-S9-C10 -53°; hydrogen bond O8-H···O11 1.99 Å | 0.045

**CCC(=O)/C=C\[C@@H](O)[S@@](C)=O**

1: C1-C2-C3-O4 0°; C2-C3-C5-C6 -171°; C5-C6-C7-O8 170°; C6-C7-O8-H20 99°; C6-C7-S9-C10 152°; hydrogen bond O8-H···O11 1.82 Å | 0.000
2: C1-C2-C3-O4 102°; C2-C3-C5-C6 -175°; C5-C6-C7-O8 171°; C6-C7-O8-H20 99°; C6-C7-S9-C10 152°; hydrogen bond O8-H···O11 1.82 Å | 0.043
3: C1-C2-C3-O4 -107°; C2-C3-C5-C6 -169°; C5-C6-C7-O8 169°; C6-C7-O8-H20 99°; C6-C7-S9-C10 151°; hydrogen bond O8-H···O11 1.81 Å | 0.044
4: C1-C2-C3-O4 -1°; C2-C3-C5-C6 -159°; C5-C6-C7-O8 141°; C6-C7-O8-H20 156°; C6-C7-S9-C10 94°; hydrogen bond O8-H···O11 2.01 Å | 0.124